# Computed vibrations of NS(=O)(=O)[C@@H]1C[C@H](NC(=O)N[C@H]2C[C@]3(O)C[C@@H]3N2)C1, C10H18N4O4S (isolated molecules, harmonic)

Harmonic vibrations (cm^-1): 14, 38, 54, 62, 70, 89, 108, 123, 186, 189, 219, 229, 269, 291, 318, 346, 362, 391, 403, 413, 426, 449, 490, 506, 520, 533, 538, 558, 593, 602, 624, 629, 669, 702, 756, 763, 791, 811, 824, 847, 876, 896, 920, 936, 952, 957, 968, 995, 1005, 1023, 1042, 1050, 1053, 1078, 1079, 1085, 1099, 1115, 1174, 1178, 1189, 1206, 1225, 1239, 1241, 1268, 1274, 1282, 1283, 1302, 1315, 1326, 1344, 1375, 1388, 1400, 1431, 1434, 1445, 1482, 1489, 1492, 1506, 1513, 1551, 1592, 1756, 3066, 3083, 3091, 3093, 3116, 3117, 3129, 3140, 3150, 3154, 3176, 3232, 3540, 3563, 3608, 3634, 3654, 3767
Zero-point energy: 801.2 kJ/mol
Entropy at 298.15 K (vibrations below 60 cm^-1 counted as 60): 576.4 J/(mol K)
Rotational constants (GHz): 0.423, 0.329, 0.212